Conformers of O=[N+]([O-])[C@@H](c1ccccc1)c1ccco1, computed (isolated molecules, atoms numbered as in the SMILES, hydrogens last, from a machine-learned potential, ±0.4 kJ/mol):

conformer  shape                                                    relative energy (kJ/mol)
1          O1-N2-C4-C5 90°; N2-C4-C5-C6 -124°; N2-C4-C11-C12 -117°  0.0
2          O1-N2-C4-C5 90°; N2-C4-C5-C6 60°; N2-C4-C11-C12 98°      5.7
3          O1-N2-C4-C5 119°; N2-C4-C5-C6 87°; N2-C4-C11-C12 -23°    5.8
4          O1-N2-C4-C5 -66°; N2-C4-C5-C6 83°; N2-C4-C11-C12 -30°    5.9